**Reaction enthalpies from bond strengths (calculated, gas phase, 298.15 K, bond dissociation enthalpies in kJ/mol, from a machine-learned potential, ±2 kJ/mol)**

CSCC=CC(=O)CC=O + ClCl (chlorine) -> Cl (hydrogen chloride) + CSCC=CC(=O)C(Cl)C=O: ΔH -103 kJ/mol
  broken: H-C in CSCC=CC(=O)CC=O 377, Cl-Cl in ClCl (chlorine) 242
  formed: H-Cl in Cl (hydrogen chloride) 431, C-Cl in CSCC=CC(=O)C(Cl)C=O 291

Clc1nc(C2CC2)cs1 + CCl (chloromethane) -> Cc1nc(C2CC2)cs1 + ClCl (chlorine): ΔH 61 kJ/mol
  broken: C-Cl in Clc1nc(C2CC2)cs1 381, C-Cl in CCl (chloromethane) 350
  formed: C-C in Cc1nc(C2CC2)cs1 428, Cl-Cl in ClCl (chlorine) 242